**Computed electron affinities of radicals (isolated molecules, 298.15 K, ±1.8 kJ/mol)**

radical,anion,electron affinity (kJ/mol)
[O-][O+]=C[CH]CO,[O-][O+]=C[CH-]CO,198.9